## Heats of reaction (calculated, gas phase, 298.15 K, ±4 kJ/mol)

reaction: heat of reaction (kJ/mol), ΔG (kJ/mol)
- O=C(O)c1cccc(C(=O)NCO)c1 + methylamine (CN) = CNC(=O)c1cccc(C(=O)NCO)c1 + water (O): -25, -23
- O=C(O)c1cccc(C(=O)NCO)c1 + water (O) = NCO + O=C(O)c1cccc(C(=O)O)c1: 24, 19
- O=C(O)c1cccc(C(=O)NCO)c1 + chlorine (ClCl) = O=C(O)c1cccc(C(=O)NC(O)Cl)c1 + hydrogen chloride (Cl): -128, -124
- O=C(O)c1cccc(C(=O)NCO)c1 + chlorine (ClCl) = O=C(O)c1ccc(Cl)c(C(=O)NCO)c1 + hydrogen chloride (Cl): -108, -105
- O=C(O)c1cccc(C(=O)NCO)c1 + methane (C) = Cc1cccc(C(=O)O)c1 + O=CNCO: 37, 24
- O=C(O)c1cccc(C(=O)NCO)c1 + methanol (CO) = COC(=O)c1cccc(C(=O)NCO)c1 + water (O): -21, -16
- O=C(O)c1cccc(C(=O)NCO)c1 = O=CNC(=O)c1cccc(C(=O)O)c1 + hydrogen ([H][H]): 47, 10
- O=C(O)c1cccc(C(=O)NCO)c1 + nitric acid (O[N+](=O)[O-]) = O=C(O)c1cccc(C(=O)NCO)c1[N+](=O)[O-] + water (O): -81, -73